Computed reaction enthalpies from bond strengths (gas phase, 298.15 K, bond dissociation enthalpies in kcal/mol, ±0.5 kcal/mol)

CC(C)NC(=O)NCC#N + OO (hydrogen peroxide) -> N#CO + CC(C)NC(=O)NCO: ΔH -50.9 kcal/mol
  broken: C-C in CC(C)NC(=O)NCC#N 110.9, O-O in OO (hydrogen peroxide) 50.1
  formed: C-O in N#CO 117.6, C-O in CC(C)NC(=O)NCO 94.3

CC1CCCCC1C(N)=O + ClCl (chlorine) -> Cl (hydrogen chloride) + CC1C(Cl)CCCC1C(N)=O: ΔH -31.5 kcal/mol
  broken: H-C in CC1CCCCC1C(N)=O 99.1, Cl-Cl in ClCl (chlorine) 57.8
  formed: H-Cl in Cl (hydrogen chloride) 103.0, C-Cl in CC1C(Cl)CCCC1C(N)=O 85.4

CN(C)CC(O)CN + Cl (hydrogen chloride) -> CN(C)CC(O)Cl + CN (methylamine): ΔH 7.6 kcal/mol
  broken: C-C in CN(C)CC(O)CN 79.2, Cl-H in Cl (hydrogen chloride) 103.0
  formed: C-Cl in CN(C)CC(O)Cl 81.9, C-H in CN (methylamine) 92.7

C#Cc1ccc2cccc(C(N)=O)c2c1 + C (methane) -> C#Cc1ccc2cccc(C(=O)NC)c2c1 + [H][H] (hydrogen): ΔH 17.6 kcal/mol
  broken: N-H in C#Cc1ccc2cccc(C(N)=O)c2c1 110.7, C-H in C (methane) 104.7
  formed: N-C in C#Cc1ccc2cccc(C(=O)NC)c2c1 93.7, H-H in [H][H] (hydrogen) 104.1